Conformers, computed (gas phase, atoms numbered as in the SMILES, hydrogens last, from a machine-learned potential, ±0.4 kJ/mol)

**CCOc1n[nH]c2c1SC[C@H]2F**

conformer: shape | energy above the lowest (kJ/mol)
1: C1-C2-O3-C4 -80°; C2-O3-C4-N5 0° | 0.0
2: C1-C2-O3-C4 -180°; C2-O3-C4-N5 0° | 0.3
3: C1-C2-O3-C4 -179°; C2-O3-C4-N5 -179° | 7.1
4: C1-C2-O3-C4 -73°; C2-O3-C4-N5 164° | 8.1

**O=S(=O)(CCC1CCCC1)N[C@H]1CCSc2cnccc21**

1: O1-S2-C4-C5 171°; S2-C4-C5-C6 176°; C4-C5-C6-C7 179°; O1-S2-N11-C12 -38°; S2-N11-C12-C13 157° | 0.0
2: O1-S2-C4-C5 49°; S2-C4-C5-C6 179°; C4-C5-C6-C7 62°; O1-S2-N11-C12 140°; S2-N11-C12-C13 79° | 5.6
3: O1-S2-C4-C5 48°; S2-C4-C5-C6 178°; C4-C5-C6-C7 -63°; O1-S2-N11-C12 155°; S2-N11-C12-C13 121° | 5.8
4: O1-S2-C4-C5 -176°; S2-C4-C5-C6 -174°; C4-C5-C6-C7 61°; O1-S2-N11-C12 -20°; S2-N11-C12-C13 85° | 6.0
5: O1-S2-C4-C5 61°; S2-C4-C5-C6 66°; C4-C5-C6-C7 172°; O1-S2-N11-C12 -148°; S2-N11-C12-C13 86° | 10.2